## Bonds broken and formed (calculated, isolated molecules, 298.15 K, bond dissociation enthalpies in kJ/mol, ±3 kJ/mol)

CC(=O)Oc1ccc2c(Cl)c[nH]c2c1 + water, O → CC(=O)Oc1ccc2c(O)c[nH]c2c1 + hydrogen chloride, Cl: ΔH 20.5 kJ/mol
  broken: C-Cl in CC(=O)Oc1ccc2c(Cl)c[nH]c2c1 426.9, O-H in water, O 496.4
  formed: C-O in CC(=O)Oc1ccc2c(O)c[nH]c2c1 471.7, Cl-H in hydrogen chloride, Cl 431.1